## Electron affinities of radicals, computed (gas phase, 298.15 K, from a machine-learned potential, ±2 kJ/mol)

| radical | anion | electron affinity (kJ/mol) |
| --- | --- | --- |
| N#C[C](N)C(=O)OCF | N#C[C-](N)C(=O)OCF | 225 |
| N#CC([NH])C(=O)OCF | N#CC([NH-])C(=O)OCF | 222 |
| CC=CC(=O)[CH]C#N | CC=CC(=O)[CH-]C#N | 280 |
| [CH2]C(=O)CC1CN1C#N | [CH2-]C(=O)CC1CN1C#N | 232 |